Computed bonds broken and formed (isolated molecules, 298.15 K, bond dissociation enthalpies in kcal/mol, ±0.5 kcal/mol)

CC(C)C1CC(CN)OC1=O + [H][H] -> CCC1CC(CN)OC1=O + C; broken C-C in CC(C)C1CC(CN)OC1=O 88.5, H-H in [H][H] 104.1; formed C-H in CCC1CC(CN)OC1=O 99.1, C-H in C 104.7; ΔH 192.6 - 203.8 = -11.2 kcal/mol

CC(C)C1CC(Cc2ccccc2)OC1=O + ClCl -> CC(C)C1C(=O)OC(Cc2ccccc2)C1Cl + Cl; broken C-H in CC(C)C1CC(Cc2ccccc2)OC1=O 99.2, Cl-Cl in ClCl 57.8; formed C-Cl in CC(C)C1C(=O)OC(Cc2ccccc2)C1Cl 83.3, H-Cl in Cl 103.0; ΔH 157.0 - 186.3 = -29.3 kcal/mol

CC(C)C1CC(O)C(=O)O1 + F -> O=C1OC(F)CC1O + CCC; broken C-C in CC(C)C1CC(O)C(=O)O1 89.4, F-H in F 136.3; formed C-F in O=C1OC(F)CC1O 117.6, C-H in CCC 98.4; ΔH 225.7 - 216.0 = 9.7 kcal/mol